Computed proton affinities (gas phase, 298.15 K, ±2 kJ/mol)

**C=CC1CCC(=O)C(CO)C1**

{"ion_formed": "C=CC1CCC(=[OH+])C(CO)C1", "atom": "O", "proton_affinity_kj_per_mol": 872.0}

**COC(=O)c1ccc(C(C)=O)s1**

{"ion_formed": "COC(=O)c1ccc(C(C)=[OH+])s1", "atom": "O", "proton_affinity_kj_per_mol": 858.0}
{"ion_formed": "COC(=[OH+])c1ccc(C(C)=O)s1", "atom": "O", "proton_affinity_kj_per_mol": 835.8}
{"ion_formed": "C[OH+]C(=O)c1ccc(C(C)=O)s1", "atom": "O", "proton_affinity_kj_per_mol": 748.7}

**C1CC2CSC2CCN1**

{"ion_formed": "C1CC2CSC2CC[NH2+]1", "atom": "N", "proton_affinity_kj_per_mol": 951.1}
{"ion_formed": "C1CC2C[SH+]C2CCN1", "atom": "S", "proton_affinity_kj_per_mol": 865.1}

**C#Cc1cncc(OC)c1**

{"ion_formed": "C#Cc1c[nH+]cc(OC)c1", "atom": "N", "proton_affinity_kj_per_mol": 936.2}
{"ion_formed": "C#Cc1cncc([OH+]C)c1", "atom": "O", "proton_affinity_kj_per_mol": 751.1}

**C=CC(N)C(=O)OCC=O**

{"ion_formed": "C=CC([NH3+])C(=O)OCC=O", "atom": "N", "proton_affinity_kj_per_mol": 926.2}

**C=Cc1cc(C2CC2)nc(S(C)(=O)=O)n1**

{"ion_formed": "C=Cc1cc(C2CC2)nc(S(C)(=O)=O)[nH+]1", "atom": "N", "proton_affinity_kj_per_mol": 925.1}
{"ion_formed": "C=Cc1cc(C2CC2)[nH+]c(S(C)(=O)=O)n1", "atom": "N", "proton_affinity_kj_per_mol": 922.2}
{"ion_formed": "C=Cc1cc(C2CC2)nc(S(C)(=O)=[OH+])n1", "atom": "O", "proton_affinity_kj_per_mol": 861.5}